Calculated conformers of C=Cc1cc(SC)ccc1NC(=O)[C@H]1CCC[C@@H]2CC[C@@H]21 (gas phase, atoms numbered as in the SMILES, hydrogens last, ±0.004 eV):

| conformer | shape | energy above the lowest (eV) |
| --- | --- | --- |
| 1 | C1-C2-C3-C4 -41°; C4-C5-S6-C7 -129°; C9-C10-N11-C12 -15°; C10-N11-C12-O13 -2°; N11-C12-C14-C15 127° | 0.000 |
| 2 | C1-C2-C3-C4 -41°; C4-C5-S6-C7 -175°; C9-C10-N11-C12 -19°; C10-N11-C12-O13 1°; N11-C12-C14-C15 84° | 0.005 |
| 3 | C1-C2-C3-C4 -137°; C4-C5-S6-C7 -177°; C9-C10-N11-C12 3°; C10-N11-C12-O13 6°; N11-C12-C14-C15 -36° | 0.012 |
| 4 | C1-C2-C3-C4 -137°; C4-C5-S6-C7 -77°; C9-C10-N11-C12 13°; C10-N11-C12-O13 1°; N11-C12-C14-C15 124° | 0.012 |
| 5 | C1-C2-C3-C4 -41°; C4-C5-S6-C7 -120°; C9-C10-N11-C12 -15°; C10-N11-C12-O13 -2°; N11-C12-C14-C15 -103° | 0.021 |